Calculated geometry and vibrations of O[C@@H](/C=C/OC(F)(F)F)c1ccc(Cl)cc1, C10H8ClF3O2 (isolated molecules, Å, at the energy minimum):

Harmonic vibrations (cm^-1): 9, 23, 34, 62, 90, 100, 172, 186, 245, 250, 266, 287, 320, 356, 409, 420, 442, 445, 489, 553, 596, 625, 638, 684, 701, 728, 739, 810, 844, 850, 866, 914, 943, 965, 973, 987, 1035, 1117, 1119, 1134, 1160, 1194, 1209, 1221, 1228, 1262, 1289, 1309, 1321, 1328, 1360, 1370, 1416, 1444, 1529, 1624, 1645, 1745, 2997, 3177, 3189, 3195, 3213, 3214, 3242, 3842
Zero-point energy: 437.5 kJ/mol
Entropy at 298.15 K (vibrations below 60 cm^-1 counted as 60): 518.5 J/(mol K)
Rotational constants (GHz): 1.178, 0.153, 0.143

24
O[C@@H](/C=C/OC(F)(F)F)c1ccc(Cl)cc1 C10H8ClF3O2
O 0.6538 -1.2787 -1.5119
C 0.2439 0.0570 -1.2517
C -1.2003 0.0280 -0.8583
C -1.8841 -1.1002 -0.7456
O -3.2149 -1.0487 -0.3535
C -3.8434 -2.2361 -0.2885
F -3.2526 -3.0749 0.5655
F -3.8841 -2.8529 -1.4705
F -5.0782 -2.0212 0.1183
C 1.0963 0.6969 -0.1778
C 1.8360 1.8431 -0.4458
C 2.6345 2.4238 0.5361
C 2.6876 1.8366 1.7904
Cl 3.6827 2.5411 3.0186
C 1.9577 0.6879 2.0809
C 1.1623 0.1260 1.0942
H 1.6065 -1.2760 -1.6242
H 0.3422 0.6592 -2.1624
H -1.6784 0.9762 -0.6521
H -1.4730 -2.0785 -0.9374
H 1.7924 2.2920 -1.4299
H 3.2102 3.3141 0.3324
H 2.0162 0.2503 3.0663
H 0.5868 -0.7650 1.3070